# Proton affinities, computed (isolated molecules, 298.15 K, machine-learned potential, ±0.6 kcal/mol)

## O=C(OCc1ccccc1)C(O)C(F)(F)F

| ion formed | atom | proton affinity (kcal/mol) |
| --- | --- | --- |
| OC(C(=[OH+])OCc1ccccc1)C(F)(F)F | O | 196.4 |
| O=C([OH+]Cc1ccccc1)C(O)C(F)(F)F | O | 180.1 |

## Nc1ocnc1C(=O)O

| ion formed | atom | proton affinity (kcal/mol) |
| --- | --- | --- |
| Nc1oc[nH+]c1C(=O)O | N | 211.9 |
| Nc1ocnc1C(O)=[OH+] | O | 208.5 |
| [NH3+]c1ocnc1C(=O)O | N | 194.7 |
| Nc1ocnc1C(=O)[OH2+] | O | 186.1 |